## Reaction energies (calculated, isolated molecules, 298.15 K, from a machine-learned potential, ±3 kJ/mol)

| reaction | type | heat of reaction (kJ/mol) | Gibbs energy of reaction (kJ/mol) |
| --- | --- | --- | --- |
| ammonia, N + O=C(O)c1nc(C(F)(F)F)co1 ⇌ NC(=O)c1nc(C(F)(F)F)co1 + water, O | reverse of the hydrolysis of the C(=O)-N bond | -25.6 | -27.4 |
| NC(=O)c1nc(C(F)(F)F)c(Cl)o1 + hydrogen chloride, Cl ⇌ NC(=O)c1nc(C(F)(F)F)co1 + chlorine, ClCl | reverse of the chlorination of the aromatic ring | 93.9 | 91.4 |
| Cc1coc(C(N)=O)n1 + fluoroform, FC(F)F ⇌ NC(=O)c1nc(C(F)(F)F)co1 + methane, C | reverse of the exchange of groups with methane | -2.4 | 5.8 |
| NC(=O)c1nc(C(F)(F)F)c([N+](=O)[O-])o1 + water, O ⇌ NC(=O)c1nc(C(F)(F)F)co1 + nitric acid, O[N+](=O)[O-] | reverse of the nitration of the aromatic ring with nitric acid | 62.3 | 55.5 |
| NC(=O)c1nc(CO)co1 ⇌ NC(=O)c1nc(C=O)co1 + hydrogen, [H][H] | reverse of the hydrogenation of the C=O bond | 70.9 | 35.8 |
| NC(=O)c1nc(C(=O)O)co1 + water, O ⇌ NC(=O)c1nc(C=O)co1 + hydrogen peroxide, OO | reverse of the oxidation of the C(=O)-H group with hydrogen peroxide | 361.1 | 355.0 |
| NC(=O)c1nc(C(O)O)co1 ⇌ NC(=O)c1nc(C=O)co1 + water, O | reverse of the hydration of the carbonyl group | 20.5 | -26.6 |
| CN=Cc1coc(C(N)=O)n1 + water, O ⇌ NC(=O)c1nc(C=O)co1 + methylamine, CN | reverse of the imine formation with methylamine | 20.3 | 14.4 |
| NC(=O)c1nc(Cc2cccc(Cl)c2)co1 + hydrogen chloride, Cl ⇌ NC(=O)c1nc(Cc2ccccc2)co1 + chlorine, ClCl | reverse of the chlorination of the aromatic ring | 119.9 | 116.1 |
| Cc1nc(Cc2ccccc2)co1 + formamide, NC=O ⇌ NC(=O)c1nc(Cc2ccccc2)co1 + methane, C | reverse of the exchange of groups with methane | -19.7 | -8.0 |
| ammonia, N + O=C(O)c1nc(Cc2ccccc2)co1 ⇌ NC(=O)c1nc(Cc2ccccc2)co1 + water, O | reverse of the hydrolysis of the C(=O)-N bond | -24.3 | -27.0 |
| NC(=O)c1nc(Cc2ccccc2[N+](=O)[O-])co1 + water, O ⇌ NC(=O)c1nc(Cc2ccccc2)co1 + nitric acid, O[N+](=O)[O-] | reverse of the nitration of the aromatic ring with nitric acid | 119.5 | 108.7 |
| NC(=O)c1nc(N)c(Cl)o1 + hydrogen chloride, Cl ⇌ NC(=O)c1nc(N)co1 + chlorine, ClCl | reverse of the chlorination of the aromatic ring | 107.6 | 105.7 |
| Cc1nc(N)co1 + formamide, NC=O ⇌ NC(=O)c1nc(N)co1 + methane, C | reverse of the exchange of groups with methane | -19.9 | -9.2 |
| ammonia, N + Nc1coc(C(=O)O)n1 ⇌ NC(=O)c1nc(N)co1 + water, O | reverse of the hydrolysis of the C(=O)-N bond | -20.2 | -22.8 |
| NC(=O)c1nc(N)c([N+](=O)[O-])o1 + water, O ⇌ NC(=O)c1nc(N)co1 + nitric acid, O[N+](=O)[O-] | reverse of the nitration of the aromatic ring with nitric acid | 117.7 | 110.1 |